Bond dissociation enthalpy by substituent, computed (gas phase, 298.15 K, machine-learned potential, ±0.6 kcal/mol):

| substituent | molecule | product | bond dissociation enthalpy (kcal/mol) |
| --- | --- | --- | --- |
| cyano | CC(=O)NCC(=O)Nc1cccc(C#N)c1 | [CH2]NC(C)=O + N#Cc1cccc(N[C]=O)c1 | 85.0 |
| ethynyl | C#Cc1cccc(NC(=O)CNC(C)=O)c1 | C#Cc1cccc(N[C]=O)c1 + [CH2]NC(C)=O | 84.1 |
| dimethylamino | CC(=O)NCC(=O)Nc1cccc(N(C)C)c1 | [CH2]NC(C)=O + CN(C)c1cccc(N[C]=O)c1 | 83.3 |
| ethyl | CCc1cccc(NC(=O)CNC(C)=O)c1 | CCc1cccc(N[C]=O)c1 + [CH2]NC(C)=O | 83.6 |
| acetamido | CC(=O)NCC(=O)Nc1cccc(NC(C)=O)c1 | [CH2]NC(C)=O + CC(=O)Nc1cccc(N[C]=O)c1 | 83.8 |
| tert-butyl | CC(=O)NCC(=O)Nc1cccc(C(C)(C)C)c1 | [CH2]NC(C)=O + CC(C)(C)c1cccc(N[C]=O)c1 | 83.6 |
| acetoxy | CC(=O)NCC(=O)Nc1cccc(OC(C)=O)c1 | [CH2]NC(C)=O + CC(=O)Oc1cccc(N[C]=O)c1 | 84.1 |
| bromo | CC(=O)NCC(=O)Nc1cccc(Br)c1 | [CH2]NC(C)=O + O=[C]Nc1cccc(Br)c1 | 84.4 |
| formyl | CC(=O)NCC(=O)Nc1cccc(C=O)c1 | [CH2]NC(C)=O + O=[C]Nc1cccc(C=O)c1 | 84.3 |
| methyl | CC(=O)NCC(=O)Nc1cccc(C)c1 | [CH2]NC(C)=O + Cc1cccc(N[C]=O)c1 | 83.6 |
| methoxycarbonyl | COC(=O)c1cccc(NC(=O)CNC(C)=O)c1 | COC(=O)c1cccc(N[C]=O)c1 + [CH2]NC(C)=O | 83.9 |
| nitro | CC(=O)NCC(=O)Nc1cccc([N+](=O)[O-])c1 | [CH2]NC(C)=O + O=[C]Nc1cccc([N+](=O)[O-])c1 | 85.0 |
| carboxy | CC(=O)NCC(=O)Nc1cccc(C(=O)O)c1 | [CH2]NC(C)=O + O=[C]Nc1cccc(C(=O)O)c1 | 84.1 |
| H | CC(=O)NCC(=O)Nc1ccccc1 | [CH2]NC(C)=O + O=[C]Nc1ccccc1 | 83.8 |
| amino | CC(=O)NCC(=O)Nc1cccc(N)c1 | [CH2]NC(C)=O + Nc1cccc(N[C]=O)c1 | 83.5 |
| aminomethyl | CC(=O)NCC(=O)Nc1cccc(CN)c1 | [CH2]NC(C)=O + NCc1cccc(N[C]=O)c1 | 83.4 |
| methoxy | COc1cccc(NC(=O)CNC(C)=O)c1 | COc1cccc(N[C]=O)c1 + [CH2]NC(C)=O | 83.7 |
| hydroxy | CC(=O)NCC(=O)Nc1cccc(O)c1 | [CH2]NC(C)=O + O=[C]Nc1cccc(O)c1 | 84.0 |
| mercapto | CC(=O)NCC(=O)Nc1cccc(S)c1 | [CH2]NC(C)=O + O=[C]Nc1cccc(S)c1 | 84.2 |
| hydroxymethyl | CC(=O)NCC(=O)Nc1cccc(CO)c1 | [CH2]NC(C)=O + O=[C]Nc1cccc(CO)c1 | 83.8 |